Calculated conformers (gas phase, atoms numbered as in the SMILES, hydrogens last, ±0.4 kJ/mol):

O=C(N[C@@H]1CC[C@@H]2CCO[C@@H]21)c1c[nH]c(C(=O)Nc2cc[nH]n2)c1:

conformer: shape | ΔE (kJ/mol)
1: O1-C2-N3-C4 -5°; C2-N3-C4-C5 -81°; O1-C2-C12-C13 6°; N14-C15-C16-O17 0°; C15-C16-N18-C19 -179° | 0.0
2: O1-C2-N3-C4 -3°; C2-N3-C4-C5 -89°; O1-C2-C12-C13 1°; N14-C15-C16-O17 -1°; C15-C16-N18-C19 -179° | 0.3
3: O1-C2-N3-C4 -5°; C2-N3-C4-C5 -79°; O1-C2-C12-C13 -169°; N14-C15-C16-O17 -1°; C15-C16-N18-C19 180° | 1.7
4: O1-C2-N3-C4 -6°; C2-N3-C4-C5 -77°; O1-C2-C12-C13 -168°; N14-C15-C16-O17 0°; C15-C16-N18-C19 179° | 1.8

O=C(N[C@@H]1CC[C@@H]2CCO[C@H]21)c1c[nH]c(C(=O)Nc2cc[nH]n2)c1:

1: O1-C2-N3-C4 8°; C2-N3-C4-C5 -69°; O1-C2-C12-C13 -9°; N14-C15-C16-O17 -1°; C15-C16-N18-C19 -179° | 0.0
2: O1-C2-N3-C4 8°; C2-N3-C4-C5 -67°; O1-C2-C12-C13 -3°; N14-C15-C16-O17 3°; C15-C16-N18-C19 180° | 0.2
3: O1-C2-N3-C4 9°; C2-N3-C4-C5 -70°; O1-C2-C12-C13 166°; N14-C15-C16-O17 0°; C15-C16-N18-C19 -180° | 1.5
4: O1-C2-N3-C4 9°; C2-N3-C4-C5 -68°; O1-C2-C12-C13 169°; N14-C15-C16-O17 1°; C15-C16-N18-C19 -179° | 1.6
5: O1-C2-N3-C4 -5°; C2-N3-C4-C5 57°; O1-C2-C12-C13 175°; N14-C15-C16-O17 -1°; C15-C16-N18-C19 -180° | 4.4

O=C(N[C@@H]1CC[C@@H]2CCO[C@@H]2S1)C1CCCCC1:

1: O1-C2-N3-C4 2°; C2-N3-C4-C5 -81°; O1-C2-C13-C14 -57° | 0.0
2: O1-C2-N3-C4 5°; C2-N3-C4-C5 -134°; O1-C2-C13-C14 -53° | 4.6
3: O1-C2-N3-C4 1°; C2-N3-C4-C5 -79°; O1-C2-C13-C14 103° | 5.1
4: O1-C2-N3-C4 7°; C2-N3-C4-C5 -136°; O1-C2-C13-C14 178° | 7.9
5: O1-C2-N3-C4 -2°; C2-N3-C4-C5 -89°; O1-C2-C13-C14 63° | 10.7

O=C(N[C@@H]1CC[C@H]2CCO[C@@H]2S1)C1CCCCC1:

1: O1-C2-N3-C4 7°; C2-N3-C4-C5 -77°; O1-C2-C13-C14 130° | 0.0
2: O1-C2-N3-C4 8°; C2-N3-C4-C5 -76°; O1-C2-C13-C14 -113° | 0.5
3: O1-C2-N3-C4 8°; C2-N3-C4-C5 -79°; O1-C2-C13-C14 -12° | 1.5
4: O1-C2-N3-C4 9°; C2-N3-C4-C5 -130°; O1-C2-C13-C14 -62° | 11.4
5: O1-C2-N3-C4 -4°; C2-N3-C4-C5 -89°; O1-C2-C13-C14 77° | 15.2

O=C(N[C@@H]1CC[C@H]2CCO[C@H]2S1)C1CCCCC1:

1: O1-C2-N3-C4 5°; C2-N3-C4-C5 -85°; O1-C2-C13-C14 139° | 0.0
2: O1-C2-N3-C4 -7°; C2-N3-C4-C5 -87°; O1-C2-C13-C14 -42° | 8.8
3: O1-C2-N3-C4 11°; C2-N3-C4-C5 -136°; O1-C2-C13-C14 -102° | 9.0
4: O1-C2-N3-C4 -8°; C2-N3-C4-C5 -80°; O1-C2-C13-C14 -40° | 9.4
5: O1-C2-N3-C4 -168°; C2-N3-C4-C5 -157°; O1-C2-C13-C14 -96° | 9.6

O=C(N[C@@H]1CC[C@@H]2CCOC[C@@H]2C1)c1nnc[nH]1:

1: O1-C2-N3-C4 2°; C2-N3-C4-C5 -151°; O1-C2-C14-N15 -178° | 0.0
2: O1-C2-N3-C4 0°; C2-N3-C4-C5 65°; O1-C2-C14-N15 -179° | 5.8
3: O1-C2-N3-C4 1°; C2-N3-C4-C5 -152°; O1-C2-C14-N15 -178° | 12.4
4: O1-C2-N3-C4 5°; C2-N3-C4-C5 -154°; O1-C2-C14-N15 -177° | 12.5
5: O1-C2-N3-C4 -1°; C2-N3-C4-C5 -85°; O1-C2-C14-N15 180° | 14.6